## Conformers, computed (isolated molecules, atoms numbered as in the SMILES, hydrogens last, ±0.004 eV)

### C[C@@H](CS)CCO

conformer,shape,energy above the lowest (eV)
1,C1-C2-C3-S4 64°; C2-C3-S4-H14 74°; C1-C2-C5-C6 180°; C2-C5-C6-O7 -56°; C5-C6-O7-H19 -178°,0.000
2,C1-C2-C3-S4 63°; C2-C3-S4-H14 -72°; C1-C2-C5-C6 60°; C2-C5-C6-O7 58°; C5-C6-O7-H19 177°,0.007
3,C1-C2-C3-S4 -174°; C2-C3-S4-H14 -78°; C1-C2-C5-C6 -63°; C2-C5-C6-O7 -73°; C5-C6-O7-H19 -177°,0.015
4,C1-C2-C3-S4 -66°; C2-C3-S4-H14 74°; C1-C2-C5-C6 60°; C2-C5-C6-O7 57°; C5-C6-O7-H19 178°,0.019
5,C1-C2-C3-S4 -66°; C2-C3-S4-H14 74°; C1-C2-C5-C6 64°; C2-C5-C6-O7 174°; C5-C6-O7-H19 178°,0.041

19
C[C@@H](CS)CCO conformer 1, 0.000 eV
C -1.7330 -0.4587 -1.1745
C -0.3302 -0.0891 -0.7135
C -0.1720 1.4206 -0.5385
S -1.2037 2.1884 0.7481
C 0.0392 -0.8780 0.5402
C 1.4222 -0.5873 1.0809
O 2.3643 -0.8313 0.0426
H -1.9848 0.0416 -2.1100
H -2.4723 -0.1694 -0.4275
H -1.8141 -1.5336 -1.3352
H 0.3803 -0.3658 -1.4967
H -0.4759 1.9268 -1.4549
H 0.8669 1.6876 -0.3569
H -0.5281 1.7307 1.8072
H -0.0270 -1.9433 0.3110
H -0.6921 -0.6762 1.3275
H 1.4944 0.4514 1.4205
H 1.6213 -1.2325 1.9405
H 3.2447 -0.6819 0.3892

19
C[C@@H](CS)CCO conformer 2, 0.007 eV
C 1.2751 -0.0829 -0.8577
C 0.2058 0.5747 0.0048
C -0.4257 1.7740 -0.7000
S -1.3292 1.4136 -2.2375
C -0.8624 -0.4136 0.4665
C -0.3238 -1.5637 1.2871
O 0.3466 -1.0233 2.4216
H 1.8487 -0.8109 -0.2868
H 1.9760 0.6611 -1.2391
H 0.8280 -0.5977 -1.7095
H 0.6911 0.9776 0.8978
H 0.3273 2.5298 -0.9173
H -1.1741 2.2349 -0.0546
H -0.2624 1.1530 -2.9995
H -1.6042 0.1186 1.0674
H -1.3829 -0.8202 -0.4035
H 0.3640 -2.1710 0.6926
H -1.1511 -2.2050 1.6011
H 0.6532 -1.7490 2.9665

19
C[C@@H](CS)CCO conformer 3, 0.015 eV
C -0.3592 1.8851 0.3285
C -0.0502 0.4891 0.8639
C -1.3261 -0.3500 0.8291
S -1.1965 -1.9966 1.5761
C 1.1485 -0.1441 0.1515
C 1.0033 -0.4008 -1.3348
O 0.1276 -1.5115 -1.5276
H -1.1360 2.3627 0.9254
H 0.5257 2.5218 0.3551
H -0.7168 1.8472 -0.7012
H 0.2384 0.5859 1.9143
H -1.6914 -0.4638 -0.1889
H -2.1001 0.1575 1.4058
H -0.5584 -2.5669 0.5490
H 2.0051 0.5206 0.2879
H 1.4041 -1.0883 0.6352
H 0.6134 0.4822 -1.8489
H 1.9865 -0.6255 -1.7556
H 0.0821 -1.7043 -2.4650

19
C[C@@H](CS)CCO conformer 4, 0.019 eV
C -0.7024 -0.7604 -1.0838
C 0.2106 0.2370 -0.3864
C 0.0306 1.6458 -0.9435
S 0.5387 1.8826 -2.6691
C -0.0436 0.2871 1.1217
C 0.1744 -1.0275 1.8385
O 1.5099 -1.4476 1.5876
H -0.5421 -1.7712 -0.7131
H -0.5141 -0.7765 -2.1561
H -1.7517 -0.5001 -0.9232
H 1.2473 -0.0618 -0.5491
H 0.6543 2.3466 -0.3876
H -1.0032 1.9757 -0.8319
H -0.4928 1.2565 -3.2432
H 0.6154 1.0341 1.5703
H -1.0723 0.6107 1.3083
H -0.5362 -1.7801 1.4868
H 0.0106 -0.8871 2.9104
H 1.6665 -2.2637 2.0636

### Cc1cnnnc1/N=C/C1CCCCCC1

conformer,shape,energy above the lowest (eV)
1,N6-C7-N8-C9 40°; N8-C9-C10-C11 -109°,0.000
2,N6-C7-N8-C9 42°; N8-C9-C10-C11 7°,0.006
3,N6-C7-N8-C9 -42°; N8-C9-C10-C11 118°,0.006
4,N6-C7-N8-C9 -38°; N8-C9-C10-C11 -109°,0.009
5,N6-C7-N8-C9 38°; N8-C9-C10-C11 -124°,0.014

### Cc1cnnnc1/N=C\C1CCCCCC1

conformer,shape,energy above the lowest (eV)
1,N6-C7-N8-C9 60°; N8-C9-C10-C11 125°,0.000
2,N6-C7-N8-C9 58°; N8-C9-C10-C11 -105°,0.003
3,N6-C7-N8-C9 62°; N8-C9-C10-C11 -105°,0.011
4,N6-C7-N8-C9 61°; N8-C9-C10-C11 -107°,0.012
5,N6-C7-N8-C9 -62°; N8-C9-C10-C11 -125°,0.016